Tautomers, computed (isolated molecules, 298.15 K, ±0.7 kcal/mol)

tautomer A: tautomer B, ΔH (A to B) (kcal/mol), ΔG (A to B) (kcal/mol)
- C#CCCC(=O)N=Cc1ccc(C)cc1: C#CCC=C(O)NC=c1ccc(=C)cc1, 35.8, 37.2
- C#CCCC(=O)N=Cc1ccc(C)cc1: C#CCCC(O)=NC=c1ccc(=C)cc1, 25.3, 27.0
- C#CCCC(=O)N=Cc1ccc(C)cc1: C#CCCC(=O)NC=c1ccc(=C)cc1, 13.0, 14.4
- C#CCCC(=O)N=Cc1ccc(C)cc1: C#CCC=C(O)N=Cc1ccc(C)cc1, 14.3, 14.8